**Heats of reaction, calculated (isolated molecules, 298.15 K, from a machine-learned potential, ±2 kJ/mol)**

reaction: heat of reaction (kJ/mol) | ΔG (kJ/mol)
- CC(=N)C1CCC1 + chlorine, ClCl → CC(=N)C1CCC1Cl + hydrogen chloride, Cl: -137 | -135
- CC(=N)C=O + hydrogen, [H][H] → CC(N)C=O: -88 | -53
- CC(=N)CC#N + chlorine, ClCl → N#CCC(=N)CCl + hydrogen chloride, Cl: -108 | -105
- CC(=N)CC(=O)O + methylamine, CN → CNC(=O)CC(C)=N + water, O: -28 | -27
- CC(=N)CC(C)=O + chlorine, ClCl → CC(=O)CC(=N)CCl + hydrogen chloride, Cl: -114 | -111
- CC(=N)CCO + hydrogen, [H][H] → CC(N)CCO: -81 | -43
- CC(=N)CN + chlorine, ClCl → N=C(CN)CCl + hydrogen chloride, Cl: -111 | -111
- CC(=N)CO + chlorine, ClCl → N=C(CO)CCl + hydrogen chloride, Cl: -109 | -106
- CC(=N)Cl + methane, C → ethane, CC + N=CCl: 40 | 37
- CC(=N)N(C)C + hydrogen, [H][H] → CC(N)N(C)C: -52 | -14
- CC(=N)O + chlorine, ClCl → N=C(O)CCl + hydrogen chloride, Cl: -107 | -105
- CC(=N)OC(F)(F)F + hydrogen, [H][H] → CC(N)OC(F)(F)F: -96 | -59